## Conformers (computed, isolated molecules, atoms numbered as in the SMILES, hydrogens last, ±0.004 eV)

### C=CC/C=C/OCC(=C)OC(C)=O

conformer: shape | energy above the lowest (eV)
1: C1-C2-C3-C4 -5°; C2-C3-C4-C5 117°; C4-C5-O6-C7 -4°; C5-O6-C7-C8 81°; O6-C7-C8-C9 4° | 0.000
2: C1-C2-C3-C4 118°; C2-C3-C4-C5 118°; C4-C5-O6-C7 -7°; C5-O6-C7-C8 82°; O6-C7-C8-C9 3° | 0.019
3: C1-C2-C3-C4 -121°; C2-C3-C4-C5 118°; C4-C5-O6-C7 -6°; C5-O6-C7-C8 82°; O6-C7-C8-C9 4° | 0.028
4: C1-C2-C3-C4 118°; C2-C3-C4-C5 119°; C4-C5-O6-C7 -1°; C5-O6-C7-C8 -178°; O6-C7-C8-C9 -134° | 0.038
5: C1-C2-C3-C4 9°; C2-C3-C4-C5 -116°; C4-C5-O6-C7 1°; C5-O6-C7-C8 178°; O6-C7-C8-C9 134° | 0.045

### C=CC/C=C/OCC(=C)[SiH3]

1: C1-C2-C3-C4 119°; C2-C3-C4-C5 118°; C4-C5-O6-C7 -1°; C5-O6-C7-C8 -176°; O6-C7-C8-C9 -139° | 0.000
2: C1-C2-C3-C4 119°; C2-C3-C4-C5 117°; C4-C5-O6-C7 1°; C5-O6-C7-C8 176°; O6-C7-C8-C9 139° | 0.000
3: C1-C2-C3-C4 -8°; C2-C3-C4-C5 116°; C4-C5-O6-C7 1°; C5-O6-C7-C8 176°; O6-C7-C8-C9 139° | 0.006
4: C1-C2-C3-C4 -9°; C2-C3-C4-C5 115°; C4-C5-O6-C7 -1°; C5-O6-C7-C8 -177°; O6-C7-C8-C9 -140° | 0.006
5: C1-C2-C3-C4 -8°; C2-C3-C4-C5 116°; C4-C5-O6-C7 -4°; C5-O6-C7-C8 80°; O6-C7-C8-C9 7° | 0.016

### C=CC/C=C\OCC(=C)[SiH3]

1: C1-C2-C3-C4 119°; C2-C3-C4-C5 127°; C4-C5-O6-C7 -158°; C5-O6-C7-C8 71°; O6-C7-C8-C9 -134° | 0.000
2: C1-C2-C3-C4 -7°; C2-C3-C4-C5 111°; C4-C5-O6-C7 -162°; C5-O6-C7-C8 80°; O6-C7-C8-C9 4° | 0.011
3: C1-C2-C3-C4 117°; C2-C3-C4-C5 -101°; C4-C5-O6-C7 165°; C5-O6-C7-C8 -80°; O6-C7-C8-C9 -3° | 0.027
4: C1-C2-C3-C4 118°; C2-C3-C4-C5 111°; C4-C5-O6-C7 170°; C5-O6-C7-C8 -80°; O6-C7-C8-C9 -2° | 0.028
5: C1-C2-C3-C4 116°; C2-C3-C4-C5 112°; C4-C5-O6-C7 -167°; C5-O6-C7-C8 -178°; O6-C7-C8-C9 2° | 0.056

### C=CC/C=C/OCC(=C)c1ccc(Cl)cc1

1: C1-C2-C3-C4 118°; C2-C3-C4-C5 115°; C4-C5-O6-C7 1°; C5-O6-C7-C8 177°; O6-C7-C8-C9 127° | 0.000
2: C1-C2-C3-C4 -118°; C2-C3-C4-C5 -119°; C4-C5-O6-C7 -1°; C5-O6-C7-C8 -178°; O6-C7-C8-C9 -103° | 0.003
3: C1-C2-C3-C4 -9°; C2-C3-C4-C5 116°; C4-C5-O6-C7 2°; C5-O6-C7-C8 176°; O6-C7-C8-C9 128° | 0.006
4: C1-C2-C3-C4 10°; C2-C3-C4-C5 -117°; C4-C5-O6-C7 0°; C5-O6-C7-C8 178°; O6-C7-C8-C9 127° | 0.007
5: C1-C2-C3-C4 118°; C2-C3-C4-C5 116°; C4-C5-O6-C7 1°; C5-O6-C7-C8 178°; O6-C7-C8-C9 1° | 0.011

### C=CC/C=C\OCC(=C)c1ccc(Cl)cc1

1: C1-C2-C3-C4 -10°; C2-C3-C4-C5 113°; C4-C5-O6-C7 -152°; C5-O6-C7-C8 62°; O6-C7-C8-C9 -134° | 0.000
2: C1-C2-C3-C4 -8°; C2-C3-C4-C5 111°; C4-C5-O6-C7 -166°; C5-O6-C7-C8 64°; O6-C7-C8-C9 -119° | 0.038
3: C1-C2-C3-C4 118°; C2-C3-C4-C5 107°; C4-C5-O6-C7 139°; C5-O6-C7-C8 -64°; O6-C7-C8-C9 132° | 0.041
4: C1-C2-C3-C4 -7°; C2-C3-C4-C5 104°; C4-C5-O6-C7 -158°; C5-O6-C7-C8 164°; O6-C7-C8-C9 105° | 0.061
5: C1-C2-C3-C4 -124°; C2-C3-C4-C5 121°; C4-C5-O6-C7 -157°; C5-O6-C7-C8 164°; O6-C7-C8-C9 129° | 0.073

### C=COCC(=C)Br

1: C1-C2-O3-C4 0°; C2-O3-C4-C5 180°; O3-C4-C5-C6 0° | 0.000
2: C1-C2-O3-C4 -7°; C2-O3-C4-C5 82°; O3-C4-C5-C6 5° | 0.011
3: C1-C2-O3-C4 1°; C2-O3-C4-C5 177°; O3-C4-C5-C6 119° | 0.047
4: C1-C2-O3-C4 171°; C2-O3-C4-C5 -80°; O3-C4-C5-C6 -2° | 0.051
5: C1-C2-O3-C4 -1°; C2-O3-C4-C5 75°; O3-C4-C5-C6 -134° | 0.068

14
C=COCC(=C)Br conformer 1, 0.000 eV
C 1.890 0.124 1.674
C 1.828 -0.053 0.354
O 0.718 -0.102 -0.423
C -0.507 0.060 0.257
C -1.622 -0.009 -0.734
C -1.514 -0.194 -2.042
Br -3.311 0.203 0.094
H 1.023 0.255 2.301
H 2.861 0.138 2.141
H 2.713 -0.182 -0.251
H -0.532 1.024 0.774
H -0.632 -0.725 1.009
H -0.531 -0.311 -2.473
H -2.382 -0.228 -2.681

14
C=COCC(=C)Br conformer 2, 0.011 eV
C -1.595 -0.030 -1.100
C -1.680 -0.219 0.215
O -0.698 -0.619 1.068
C 0.527 -1.011 0.487
C 1.422 0.151 0.164
C 1.208 1.425 0.458
Br 2.999 -0.401 -0.730
H -0.682 -0.147 -1.663
H -2.484 0.272 -1.630
H -2.599 -0.063 0.760
H 0.352 -1.606 -0.412
H 1.022 -1.645 1.221
H 0.294 1.698 0.965
H 1.917 2.194 0.198

14
C=COCC(=C)Br conformer 3, 0.047 eV
C -0.687 -2.226 1.021
C -0.509 -1.922 -0.265
O -0.087 -0.746 -0.788
C 0.220 0.263 0.156
C 0.728 1.460 -0.573
C 0.147 2.654 -0.556
Br 2.338 1.184 -1.525
H -1.030 -3.217 1.268
H -0.506 -1.536 1.830
H -0.701 -2.633 -1.056
H -0.677 0.539 0.718
H 0.976 -0.106 0.854
H -0.778 2.785 -0.012
H 0.569 3.503 -1.071

14
C=COCC(=C)Br conformer 4, 0.051 eV
C -1.164 2.225 -0.433
C -0.157 1.357 -0.402
O 0.259 0.781 0.762
C 1.192 -0.264 0.602
C 0.537 -1.557 0.213
C -0.764 -1.768 0.068
Br 1.797 -2.946 -0.057
H -1.703 2.490 0.463
H -1.438 2.680 -1.370
H 0.398 1.069 -1.288
H 1.696 -0.384 1.560
H 1.949 0.001 -0.142
H -1.152 -2.734 -0.211
H -1.451 -0.951 0.234